Tautomeric equilibria (calculated, isolated molecules, 298.15 K, ±0.011 to 0.02 eV)

| tautomer A | tautomer B | ΔH (A to B) (eV) | ΔG (A to B) (eV) |
| --- | --- | --- | --- |
| CC(=O)CO | C=C(O)CO | 0.588 | 0.626 |
| CC(O)=CO | C=C(O)CO | 0.156 | 0.172 |
| CC(O)C=O | C=C(O)CO | 0.401 | 0.407 |
| C=C(O)COC(=C)O | C=C(O)COC(C)=O | -1.228 | -1.224 |
| CC(=O)OC=C(C)O | C=C(O)COC(C)=O | 0.034 | 0.072 |
| C=C(O)OCC(C)=O | C=C(O)COC(C)=O | -0.716 | -0.704 |
| C=C(O)OC=C(C)O | C=C(O)COC(C)=O | -1.072 | -1.065 |
| CC(=O)COc1ccccc1 | C=C(O)COc1ccccc1 | 0.493 | 0.518 |
| CC(O)=COc1ccccc1 | C=C(O)COc1ccccc1 | 0.173 | 0.190 |
| CC(O)C=S | C=C(O)CS | -0.111 | -0.111 |
| CC(O)=CS | C=C(O)CS | 0.233 | 0.239 |
| CC(=O)CS | C=C(O)CS | 0.460 | 0.502 |
| CC(O)=CS(C)(=O)=O | C=C(O)CS(C)(=O)=O | 0.248 | 0.255 |
| CC(=O)CS(C)(=O)=O | C=C(O)CS(C)(=O)=O | 0.401 | 0.435 |
| CC(O)=CS(C)=O | C=C(O)CS(C)=O | 0.183 | 0.198 |
| CC(=O)CS(C)=O | C=C(O)CS(C)=O | 0.347 | 0.384 |
| CC(O)=C[Si](C)(C)C | C=C(O)C[Si](C)(C)C | 0.066 | 0.072 |
| CC(=O)C[Si](C)(C)C | C=C(O)C[Si](C)(C)C | 0.574 | 0.585 |
| CC(=O)Cc1ccc(C#N)cc1 | C=C(O)Cc1ccc(C#N)cc1 | 0.469 | 0.494 |
| CC(O)=Cc1ccc(C#N)cc1 | C=C(O)Cc1ccc(C#N)cc1 | 0.176 | 0.171 |